Enthalpies of homolysis of C#CCC(N)O, computed (gas phase, 298.15 K, ±0.4 kcal/mol)

bond	radicals formed	enthalpy of homolysis (kcal/mol)
C-C	C#C[CH2] + N[CH]O	77.3
C-N	C#CC[CH]O + [NH2]	89.9
C-H	C#C[CH]C(N)O + [H]	91.6
C-H	C#CC[C](N)O + [H]	94.7
C-O	C#CC[CH]N + [OH]	95.4
N-H	C#CCC([NH])O + [H]	102.3
O-H	C#CCC(N)[O] + [H]	107.6
C-C	[C]#C + [CH2]C(N)O	127.3
C-H	[C]#CCC(N)O + [H]	133.1